**Vibrations, calculated (isolated molecules, harmonic)**

CC(C)C[C@@H](Cl)CC[N+](=O)[O-], C7H14ClNO2:

Vibrational wavenumbers, cm⁻¹: 22, 32, 46, 71, 125, 138, 205, 231, 249, 289, 309, 332, 390, 404, 440, 490, 575, 591, 626, 678, 827, 859, 899, 903, 933, 972, 976, 996, 1048, 1081, 1124, 1151, 1170, 1206, 1220, 1252, 1266, 1307, 1333, 1354, 1375, 1382, 1401, 1409, 1411, 1422, 1426, 1462, 1475, 1479, 1494, 1502, 1512, 1520, 1615, 3008, 3027, 3029, 3048, 3057, 3063, 3098, 3099, 3105, 3108, 3113, 3115, 3123, 3166
Zero-point energy: 557 kJ/mol
Entropy at 298.15 K (vibrations below 60 cm^-1 counted as 60): 472.3 J/(mol K)
Rotational constants (GHz): 1.566, 0.469, 0.429

C[S@@](=O)/N=C/C=C/c1ccccc1, C10H11NOS:

Vibrational wavenumbers, cm⁻¹: 24, 47, 63, 87, 152, 176, 215, 222, 272, 318, 335, 349, 407, 436, 479, 515, 550, 626, 635, 699, 708, 732, 762, 851, 862, 872, 934, 955, 970, 989, 990, 1008, 1017, 1030, 1050, 1101, 1138, 1173, 1186, 1201, 1236, 1280, 1326, 1330, 1338, 1360, 1386, 1456, 1466, 1485, 1532, 1619, 1631, 1650, 1679, 3051, 3069, 3143, 3161, 3169, 3175, 3184, 3190, 3195, 3202, 3211
Zero-point energy: 494 kJ/mol
Entropy at 298.15 K (vibrations below 60 cm^-1 counted as 60): 471.4 J/(mol K)
Rotational constants (GHz): 2.812, 0.211, 0.201

CCN(C(C)=O)c1nnsc1Br, C6H8BrN3OS:

Vibrational wavenumbers, cm⁻¹: 27, 55, 68, 95, 106, 144, 158, 184, 220, 280, 304, 348, 383, 422, 488, 507, 558, 583, 608, 648, 735, 780, 800, 891, 939, 1009, 1041, 1060, 1062, 1114, 1154, 1201, 1268, 1309, 1351, 1386, 1393, 1416, 1422, 1481, 1488, 1492, 1499, 1512, 1550, 1754, 3044, 3054, 3068, 3118, 3128, 3132, 3145, 3174
Zero-point energy: 378 kJ/mol
Entropy at 298.15 K (vibrations below 60 cm^-1 counted as 60): 481.0 J/(mol K)
Rotational constants (GHz): 0.766, 0.483, 0.391

CC[C@@H]1C[C@@H](C(C)=O)CO1, C8H14O2:

Vibrational wavenumbers, cm⁻¹: 24, 45, 110, 122, 151, 169, 223, 262, 284, 314, 435, 471, 566, 579, 635, 660, 774, 802, 868, 934, 950, 959, 985, 989, 1008, 1070, 1090, 1110, 1123, 1155, 1169, 1204, 1227, 1250, 1293, 1302, 1312, 1348, 1364, 1368, 1394, 1407, 1418, 1433, 1472, 1482, 1486, 1487, 1506, 1516, 1519, 1775, 2973, 2982, 3036, 3040, 3042, 3063, 3076, 3079, 3108, 3114, 3118, 3132, 3133, 3164
Zero-point energy: 554 kJ/mol
Entropy at 298.15 K (vibrations below 60 cm^-1 counted as 60): 429.6 J/(mol K)
Rotational constants (GHz): 3.297, 0.694, 0.636

CC[C@@H]1C[C@H](C(C)=O)CO1, C8H14O2:

Vibrational wavenumbers, cm⁻¹: 35, 55, 88, 125, 167, 205, 233, 270, 284, 387, 413, 467, 498, 593, 620, 748, 755, 791, 861, 933, 949, 968, 978, 998, 1013, 1039, 1085, 1095, 1122, 1144, 1180, 1216, 1255, 1266, 1281, 1300, 1302, 1335, 1351, 1365, 1390, 1399, 1421, 1424, 1480, 1485, 1496, 1504, 1511, 1517, 1522, 1764, 2966, 3012, 3039, 3042, 3046, 3062, 3087, 3104, 3109, 3114, 3120, 3124, 3126, 3161
Zero-point energy: 555 kJ/mol
Entropy at 298.15 K (vibrations below 60 cm^-1 counted as 60): 427.8 J/(mol K)
Rotational constants (GHz): 2.522, 0.775, 0.727

COC(=O)NCc1ccccc1, C9H11NO2:

Vibrational wavenumbers, cm⁻¹: 18, 46, 61, 120, 148, 180, 196, 299, 308, 376, 410, 461, 488, 541, 611, 628, 699, 713, 767, 791, 830, 865, 894, 938, 993, 1010, 1017, 1021, 1049, 1053, 1107, 1173, 1174, 1190, 1200, 1226, 1240, 1256, 1292, 1339, 1367, 1394, 1475, 1484, 1490, 1497, 1512, 1533, 1560, 1634, 1655, 1786, 3065, 3069, 3129, 3148, 3167, 3176, 3179, 3188, 3197, 3207, 3645
Zero-point energy: 498 kJ/mol
Entropy at 298.15 K (vibrations below 60 cm^-1 counted as 60): 444.1 J/(mol K)
Rotational constants (GHz): 2.199, 0.470, 0.435